Geometry (computed, isolated molecules, Å, at the energy minimum)

**O=C(N[C@H]1OO[C@H]2CCCC[C@H]12)c1cc2c(nn1)CCCC2, C16H21N3O3**

43
O=C(N[C@H]1OO[C@H]2CCCC[C@H]12)c1cc2c(nn1)CCCC2
O -1.81 -0.86 -1.54
C -0.94 -0.62 -0.72
N -0.97 0.40 0.17
C -2.14 1.20 0.36
O -2.99 0.69 1.41
O -2.81 1.60 2.56
C -2.81 2.84 1.89
C -2.44 4.02 2.75
C -2.40 5.24 1.81
C -1.48 5.05 0.60
C -1.80 3.77 -0.19
C -1.80 2.62 0.80
C 0.31 -1.46 -0.65
C 0.47 -2.53 -1.52
C 1.62 -3.28 -1.41
C 2.53 -2.88 -0.41
N 2.32 -1.84 0.39
N 1.20 -1.13 0.28
C 3.81 -3.63 -0.16
C 4.19 -4.53 -1.33
C 2.99 -5.36 -1.77
C 1.90 -4.45 -2.31
H -0.22 0.43 0.84
H -2.73 1.14 -0.55
H -3.81 3.00 1.45
H -3.16 4.18 3.55
H -1.46 3.85 3.20
H -2.08 6.12 2.37
H -3.41 5.45 1.46
H -1.54 5.92 -0.05
H -0.44 4.99 0.94
H -1.07 3.62 -0.99
H -2.79 3.85 -0.66
H -0.81 2.59 1.28
H -0.31 -2.74 -2.24
H 4.59 -2.91 0.07
H 3.67 -4.24 0.74
H 5.02 -5.17 -1.04
H 4.53 -3.92 -2.17
H 2.61 -5.92 -0.91
H 3.28 -6.09 -2.53
H 2.21 -4.05 -3.29
H 0.97 -5.00 -2.49

Rotational constants (GHz): 0.831, 0.103, 0.100

**O=C(N[C@H]1OO[C@H]2CCCC[C@@H]12)c1cc2c(nn1)CCCC2, C16H21N3O3**

43
O=C(N[C@H]1OO[C@H]2CCCC[C@@H]12)c1cc2c(nn1)CCCC2
O -1.36 -0.05 1.79
C -1.01 0.34 0.69
N -1.58 -0.06 -0.46
C -2.70 -0.96 -0.45
O -3.38 -0.84 -1.69
O -3.18 -2.11 -2.40
C -3.30 -3.04 -1.33
C -2.97 -4.43 -1.84
C -1.49 -4.66 -2.08
C -0.69 -4.25 -0.85
C -0.90 -2.77 -0.57
C -2.36 -2.46 -0.28
C 0.11 1.33 0.53
C 0.74 1.84 1.65
C 1.76 2.75 1.46
C 2.07 3.07 0.13
N 1.43 2.53 -0.92
N 0.45 1.66 -0.72
C 3.14 4.06 -0.22
C 4.09 4.33 0.94
C 3.29 4.60 2.21
C 2.51 3.36 2.61
H -1.22 0.30 -1.33
H -3.39 -0.63 0.33
H -4.34 -3.01 -0.97
H -3.56 -4.62 -2.74
H -3.33 -5.13 -1.08
H -1.16 -4.07 -2.94
H -1.32 -5.71 -2.32
H 0.37 -4.45 -1.01
H -1.00 -4.85 0.01
H -0.29 -2.43 0.26
H -0.57 -2.21 -1.45
H -2.63 -2.79 0.72
H 0.41 1.52 2.63
H 2.64 5.00 -0.51
H 3.66 3.71 -1.10
H 4.73 5.18 0.70
H 4.73 3.47 1.10
H 3.95 4.90 3.03
H 2.60 5.43 2.04
H 3.21 2.61 3.00
H 1.81 3.57 3.42

Rotational constants (GHz): 0.805, 0.111, 0.110